Calculated isomers of C5H7O5P (gas phase, 298.15 K, ±2 kJ/mol)

| isomer | enthalpy above the lowest of these (kJ/mol) |
| --- | --- |
| C#CCCC(=O)OP(=O)(O)O | 48 |
| COc1ccc(P(=O)(O)O)o1 | 105 |
| CC#CCC(=O)OP(=O)(O)O | 41 |
| O=P(O)(O)OCc1ccco1 | 0 |